# Bond lengths and angles (calculated, isolated molecules, atoms numbered as in the SMILES, hydrogens last)

## C1Cc2nsnc2[C@@H]2CCCN[C@@H]2C1

bond	length (Å)
C1-C2	1.526
C2-C3	1.494
C3:N4	1.322
N4:S5	1.628
S5:N6	1.626
N6:C7	1.323
C7-C8	1.509
C8-C9	1.534
C9-C10	1.528
C10-C11	1.520
C11-N12	1.462
N12-C13	1.457
C13-C14	1.524
C14-C1	1.523
C7:C3	1.434
C13-C8	1.538

angle	value (degrees)
C2-C1-C14	113.5
C1-C2-C3	113.4
C2-C3-N4	119.9
C2-C3-C7	126.7
N4-C3-C7	113.4
C3-N4-S5	107.4
N4-S5-N6	98.7
S5-N6-C7	107.9
N6-C7-C8	120.5
N6-C7-C3	112.6
C8-C7-C3	126.8
C7-C8-C9	111.3
C7-C8-C13	114.6
C9-C8-C13	107.3

## O=[N+]([O-])C/N=C/c1ccc([N+](=O)[O-])cc1

bond	length (Å)
O1=N2	1.217
N2-O3	1.219
N2-C4	1.510
C4-N5	1.430
N5=C6	1.273
C6-C7	1.467
C7:C8	1.394
C8:C9	1.389
C9:C10	1.384
C10-N11	1.471
N11=O12	1.221
N11-O13	1.222
C10:C14	1.389
C14:C15	1.384
C15:C7	1.398

angle	value (degrees)
O1-N2-O3	126.2
O1-N2-C4	116.9
O3-N2-C4	116.8
N2-C4-N5	109.0
C4-N5-C6	116.3
N5-C6-C7	121.9
C6-C7-C8	119.0
C6-C7-C15	120.9
C8-C7-C15	120.0
C7-C8-C9	120.5
C8-C9-C10	118.1
C9-C10-N11	118.6
C9-C10-C14	122.7
N11-C10-C14	118.7

## CC(C)CC(N)(C#N)C#N

bond	length (Å)
C1-C2	1.525
C2-C3	1.524
C2-C4	1.527
C4-C5	1.542
C5-N6	1.460
C5-C7	1.485
C7#N8	1.157
C5-C9	1.477
C9#N10	1.155

angle	value (degrees)
C1-C2-C3	110.4
C1-C2-C4	108.2
C3-C2-C4	113.7
C2-C4-C5	117.4
C4-C5-N6	108.3
C4-C5-C7	110.9
C4-C5-C9	110.1
N6-C5-C7	111.2
N6-C5-C9	107.9
C7-C5-C9	108.5
C5-C7-N8	175.0
C5-C9-N10	178.9

## C=CCCC(C)(O)O

bond	length (Å)
C1=C2	1.334
C2-C3	1.498
C3-C4	1.530
C4-C5	1.526
C5-C6	1.515
C5-O7	1.416
C5-O8	1.408

angle	value (degrees)
C1-C2-C3	124.5
C2-C3-C4	114.1
C3-C4-C5	114.8
C4-C5-C6	111.5
C4-C5-O7	106.0
C4-C5-O8	112.6
C6-C5-O7	110.9
C6-C5-O8	105.8
O7-C5-O8	110.1

## O=C(CO)CC(=O)c1ccc(F)cc1

bond	length (Å)
O1=C2	1.212
C2-C3	1.507
C3-O4	1.396
C2-C5	1.513
C5-C6	1.528
C6=O7	1.214
C6-C8	1.485
C8:C9	1.396
C9:C10	1.389
C10:C11	1.382
C11-F12	1.338
C11:C13	1.387
C13:C14	1.384
C14:C8	1.398

angle	value (degrees)
O1-C2-C3	120.5
O1-C2-C5	122.6
C3-C2-C5	117.0
C2-C3-O4	111.7
C2-C5-C6	109.9
C5-C6-O7	119.3
C5-C6-C8	119.0
O7-C6-C8	121.7
C6-C8-C9	122.4
C6-C8-C14	117.9
C9-C8-C14	119.7
C8-C9-C10	120.3
C9-C10-C11	118.4
C10-C11-F12	118.7

## C[Si](C)(C)[C@@H]1C=C(C2CC2)C1

bond	length (Å)
C1-Si2	1.870
Si2-C3	1.871
Si2-C4	1.869
Si2-C5	1.875
C5-C6	1.518
C6=C7	1.344
C7-C8	1.464
C8-C9	1.511
C9-C10	1.497
C7-C11	1.516
C11-C5	1.574
C10-C8	1.510

angle	value (degrees)
C1-Si2-C3	109.8
C1-Si2-C4	109.4
C1-Si2-C5	109.4
C3-Si2-C4	109.8
C3-Si2-C5	109.0
C4-Si2-C5	109.4
Si2-C5-C6	116.6
Si2-C5-C11	115.2
C6-C5-C11	85.1
C5-C6-C7	94.9
C6-C7-C8	135.2
C6-C7-C11	93.8
C8-C7-C11	131.0
C7-C8-C9	118.9